Enthalpies of isomers (computed, isolated molecules, 298.15 K, machine-learned potential, ±2 kJ/mol):

C6H7NO

| isomer | relative enthalpy (kJ/mol) |
| --- | --- |
| N#C[C@@H]1CCCC1=O | 0 |
| Cn1ccc(=O)cc1 | 13 |
| N[C@@H]1C=CC=CC1=O | 56 |
| N#CC[C@@H]1CCC1=O | 69 |
| CC#C[C@@H]1CNC1=O | 161 |
| C#C[C@@H]1NC(=O)[C@H]1C | 167 |
| C#CC[C@@H]1CNC1=O | 171 |
| C#CCC1=NCCO1 | 185 |

C13H13F3O

| isomer | relative enthalpy (kJ/mol) |
| --- | --- |
| CC(=O)C[C@@H]1C[C@@H]1c1ccc(C(F)(F)F)cc1 | 0 |
| COc1ccc(/C=C/[C@@H]2C[C@H]2C(F)(F)F)cc1 | 89 |
| COc1ccc([C@@H]2C[C@@H]2/C=C/C(F)(F)F)cc1 | 103 |